Isomers, computed (gas phase, 298.15 K)

C4H8N2O4S (±0.009 eV):

isomer: ΔH relative to the lowest isomer listed (eV)
CS(=O)(=O)C/C=N/C[N+](=O)[O-]: 0.000
CS(=O)(=O)C/C=N\C[N+](=O)[O-]: 0.190

C16H20 (±0.011 eV):

CC(C)[C@@H]1C=C[C@H](Cc2ccccc2)C=C1: 0.000
CC(C)[C@@H]1C=C[C@@H](Cc2ccccc2)C=C1: 0.039

C8H9F3O3 (±0.01 eV):

CC(=O)O[C@H]1CC[C@H](C(F)(F)F)C1=O: 0.000
CC(=O)O[C@H]1CC[C@@H](C(F)(F)F)C1=O: 0.057

C7H10O4S (±0.02 eV):

CS[C@H]1C[C@H](OC(C)=O)OC1=O: 0.000
COC(=O)CC(=O)/C=C/[S@](C)=O: 1.980
CC#CCC(=O)[C@H](O)S(C)(=O)=O: 2.760